Chair cut from silver, Ag60, calculated:

Root-mean-square spreads of the atoms along three axes (Å): as cut 5.3 × 3.6 × 3.1, relaxed 3.2 × 3.0 × 2.2

Energy released: 34.3 eV, error not measured

As cut (Å):
Ag (-4.05, -6.11, -6.09); Ag (-4.03, -6.07, -2.06); Ag (-4.05, -4.07, -8.11); Ag (-4.05, -4.10, -4.05); Ag (-4.04, -4.05, -0.02); Ag (-4.02, -4.07, 4.05); Ag (-4.09, -4.03, 8.10); Ag (-4.08, -2.08, 2.05); Ag (-4.07, -2.04, 6.05); Ag (-4.08, -0.01, 0.00); Ag (-4.08, 0.03, 4.05); Ag (-4.03, -0.03, 8.14); Ag (-4.05, 2.02, -6.12); Ag (-4.06, 2.03, -2.03); Ag (-4.10, 2.06, 2.00); Ag (-4.07, 2.03, 6.08); Ag (-4.05, 4.05, -8.11); Ag (-4.06, 4.07, -4.05); Ag (-4.06, 4.06, -0.02); Ag (-4.03, 4.05, 4.04); Ag (-4.05, 4.07, 8.15); Ag (-2.03, -4.03, -6.08); Ag (-2.07, -4.07, -2.06); Ag (-2.02, -4.06, 2.01); Ag (-2.00, -4.06, 6.07); Ag (-2.03, -2.04, -0.00); Ag (-2.02, -2.03, 4.05); Ag (-2.04, -2.01, 8.11); Ag (-2.00, 0.02, 2.03); Ag (-2.04, -0.01, 6.09); Ag (-2.01, 2.02, 0.03); Ag (-2.04, 2.02, 4.05); Ag (-2.03, 2.05, 8.11); Ag (-2.04, 4.06, -6.07); Ag (-2.08, 4.07, -1.98); Ag (-2.04, 4.07, 1.99); Ag (-2.06, 4.05, 6.07); Ag (0.01, -4.10, 0.02); Ag (-0.02, -0.03, -0.01); Ag (-0.04, 4.05, 0.01); Ag (2.01, -2.02, -0.00); Ag (2.06, 2.01, 0.02); Ag (4.07, -6.10, -6.08); Ag (4.04, -6.07, -2.00); Ag (4.06, -4.02, -8.08); Ag (4.07, -4.11, -4.08); Ag (4.05, -4.00, 0.00); Ag (4.05, -0.01, -0.00); Ag (4.09, 2.02, -6.11); Ag (4.05, 2.04, -2.03); Ag (4.03, 4.06, -8.10); Ag (4.08, 4.08, -4.10); Ag (4.03, 4.03, -0.01); Ag (6.09, -6.09, -8.10); Ag (6.14, -6.08, -4.07); Ag (6.08, -6.08, 0.01); Ag (6.07, -4.06, -6.10); Ag (6.10, -4.04, -2.04); Ag (6.07, 4.05, -6.09); Ag (6.04, 4.03, -2.01)

Relaxed (Å):
Ag -2.13 -4.49 -3.34
Ag -2.72 -6.25 -1.10
Ag -0.98 -2.53 -5.00
Ag -3.35 -1.92 -3.12
Ag -3.02 -3.55 -0.90
Ag -2.83 -4.30 3.79
Ag -1.55 -2.95 5.81
Ag -3.66 -2.74 1.66
Ag -3.45 -1.49 4.16
Ag -4.10 -1.05 -0.50
Ag -4.84 -0.05 2.08
Ag -3.06 1.29 3.92
Ag -1.80 0.02 -4.30
Ag -3.87 0.79 -2.62
Ag -3.68 1.69 -0.03
Ag -1.44 2.20 1.64
Ag -3.06 2.56 -4.63
Ag -1.34 4.59 -3.78
Ag -3.63 3.74 -2.01
Ag -3.00 4.34 0.65
Ag -4.63 2.78 2.25
Ag -0.70 -2.15 -2.28
Ag -0.44 -4.83 -1.19
Ag -1.79 -4.93 1.30
Ag -0.01 -4.83 3.55
Ag -0.84 -2.43 0.51
Ag -0.92 -2.36 3.25
Ag -1.06 -0.30 5.06
Ag -2.20 -0.38 1.81
Ag 0.45 0.08 2.73
Ag 0.42 2.12 -0.39
Ag 1.32 2.69 2.27
Ag -0.46 2.29 4.29
Ag -1.49 2.24 -2.42
Ag -0.84 4.60 -1.05
Ag -0.36 4.76 1.64
Ag -2.43 4.05 3.40
Ag 1.06 -5.08 1.05
Ag -1.54 0.08 -0.81
Ag 1.96 4.26 -0.03
Ag 1.56 -2.58 2.08
Ag 1.04 -0.45 0.15
Ag 0.70 -4.31 -3.62
Ag 2.26 -5.49 -1.52
Ag 0.74 -0.42 -5.42
Ag 1.60 -2.89 -0.92
Ag 3.61 -4.14 0.58
Ag 3.64 -1.33 0.70
Ag 0.56 0.35 -2.65
Ag 3.20 -0.07 -1.71
Ag -0.12 2.18 -4.91
Ag 1.10 3.52 -2.80
Ag 3.08 1.42 0.65
Ag 1.70 -3.07 -5.85
Ag 3.43 -4.27 -3.81
Ag 4.98 -5.25 -1.64
Ag 2.17 -1.79 -3.52
Ag 4.27 -2.62 -1.73
Ag 2.56 1.36 -4.12
Ag 3.43 2.65 -1.78

Cup cut from silicon carbide, C26H66Si22, heated, 1.5 ps at each temperature:

| temperature (K) | bonds left from before heating | pieces | outcome |
| --- | --- | --- | --- |
| 300 | 100% | 1 | holds its shape |
| 700 | 100% | 1 | holds its shape |
| 1100 | 100% | 1 | holds its shape |
| 1600 | 100% | 1 | holds its shape |
| 2200 | 100% | 1 | holds its shape |

Rocket cut from different solids and heated, 1.5 ps at each temperature:

| cut from | atoms | 300 K | 700 K | 1100 K | 1600 K | 2200 K |
| --- | --- | --- | --- | --- | --- | --- |
| silicon carbide | C16H40Si17 | holds its shape | holds its shape | holds its shape | holds its shape | holds its shape |
| germanium | Ge40H50 | holds its shape | holds its shape | holds its shape | holds its shape | holds its shape |
| zinc oxide | Zn12O12 | bends but holds | bends but holds | bends but holds | rearranges | rearranges |
| gallium nitride | Ga11N11 | bends but holds | bends but holds | bends but holds | bends but holds | rearranges |
| cubic boron nitride | B16H36N16 | bends but holds | holds its shape | breaks up | breaks up | breaks up |
| copper | Cu44 | loses its shape without heat | loses its shape without heat | loses its shape without heat | loses its shape without heat | loses its shape without heat |
| zinc sulfide | Zn11S11 | loses its shape without heat | loses its shape without heat | loses its shape without heat | loses its shape without heat | loses its shape without heat |
| gold | Au44 | loses its shape without heat | loses its shape without heat | loses its shape without heat | loses its shape without heat | loses its shape without heat |
| silicon | H38Si29 | holds its shape | holds its shape | holds its shape | holds its shape | holds its shape |
| diamond | C33H40 | holds its shape | holds its shape | holds its shape | holds its shape | holds its shape |
| silver | Ag48 | bends but holds | bends but holds | rearranges | loses its order | loses its order |
| table salt | Na21Cl21 | loses its shape without heat | loses its shape without heat | loses its shape without heat | loses its shape without heat | loses its shape without heat |
| copper chloride | Cu12Cl12 | loses its shape without heat | loses its shape without heat | loses its shape without heat | loses its shape without heat | loses its shape without heat |
| calcium oxide | Ca20O20 | loses its shape without heat | loses its shape without heat | loses its shape without heat | loses its shape without heat | loses its shape without heat |
| silver chloride | Ag21Cl21 | loses its shape without heat | loses its shape without heat | loses its shape without heat | loses its shape without heat | loses its shape without heat |
| magnesium oxide | Mg22O22 | loses its shape without heat | loses its shape without heat | loses its shape without heat | loses its shape without heat | loses its shape without heat |
| potassium bromide | K18Br18 | loses its shape without heat | loses its shape without heat | loses its shape without heat | loses its shape without heat | loses its shape without heat |
| lithium fluoride | Li20F20 | loses its shape without heat | loses its shape without heat | loses its shape without heat | loses its shape without heat | loses its shape without heat |